Enthalpies of isomers (computed, gas phase, 298.15 K)

C7H12N2OS (±0.02 eV)

| isomer | relative enthalpy (eV) |
| --- | --- |
| C=C[C@@H](S/C=C\CN)C(N)=O | 0.930 |
| C=CCC[C@@](N)(C#N)[S@](C)=O | 1.679 |
| CN(C)CC(=S)OCCC#N | 1.360 |
| C[S@@](=O)[C@@](N)(C#N)CC1CC1 | 1.933 |
| C=C[C@@]1(C(N)=O)CS[C@H](N)C1 | 0.000 |
| O/N=C/[C@@H]1C[C@@H]2CCS[C@@H]2N1 | 1.742 |

C8H9NO3S (±0.01 eV)

| isomer | relative enthalpy (eV) |
| --- | --- |
| C=C/C=C(/C(=O)CC#N)S(C)(=O)=O | 0.000 |
| C=C/C=C(\C(=O)CC#N)S(C)(=O)=O | 0.014 |

C5H10NO7P (±0.03 eV)

| isomer | relative enthalpy (eV) |
| --- | --- |
| COP(=O)(CC(=O)OC[N+](=O)[O-])OC | 4.976 |
| CC(=O)OCNC(=O)COP(=O)(O)O | 0.000 |

C6H11ClN2O2 (±0.02 eV)

| isomer | relative enthalpy (eV) |
| --- | --- |
| CN(C)CC(=O)O/N=C/CCl | 2.802 |
| CN[C@@]1(Cl)C[C@H](C(C)=O)ON1 | 2.479 |
| CN[C@@]1(Cl)CC[C@@H]([N+](=O)[O-])C1 | 3.050 |
| CC(=O)NCN(C)C(=O)CCl | 0.000 |
| CC(=O)NCC(=N)OCCCl | 0.460 |
| CC(=O)N[C@@]1(N(C)CCl)CO1 | 1.567 |

C5H8BrNO2 (±0.018 eV)

| isomer | relative enthalpy (eV) |
| --- | --- |
| CC(=O)CC(=O)NCBr | 0.000 |
| CO[C@@](O)(CBr)CC#N | 0.955 |
| C=CCOC(=O)NCBr | 0.657 |
| CO[C@@H]1CC(=O)N(Br)C1 | 1.576 |

C9H14OS (±0.02 eV)

| isomer | relative enthalpy (eV) |
| --- | --- |
| C=CCCSC(=O)CC1CC1 | 0.434 |
| C=CCCC(=O)SCC(=C)C | 0.000 |
| C=C(C)CC(=O)SCC1CC1 | 0.288 |
| C#CCSC(=O)CC(C)(C)C | 0.555 |